## Bond lengths and angles, calculated (gas phase, atoms numbered as in the SMILES, hydrogens last)

### O=C(NC1CCCSCCC1)c1nnon1

bond: length (Å)
O1=C2: 1.216
C2-N3: 1.347
N3-C4: 1.454
C4-C5: 1.543
C5-C6: 1.530
C6-C7: 1.525
C7-S8: 1.815
S8-C9: 1.811
C9-C10: 1.520
C10-C11: 1.526
C2-C12: 1.497
C12:N13: 1.382
N13:N14: 1.253
N14:O15: 1.396
O15:N16: 1.350
C11-C4: 1.541
N16:C12: 1.299

angle: value (degrees)
O1-C2-N3: 126.3
O1-C2-C12: 120.9
N3-C2-C12: 112.8
C2-N3-C4: 121.0
N3-C4-C5: 112.1
N3-C4-C11: 112.3
C5-C4-C11: 115.7
C4-C5-C6: 118.4
C5-C6-C7: 119.2
C6-C7-S8: 115.2
C7-S8-C9: 102.1
S8-C9-C10: 116.6
C9-C10-C11: 117.8
C10-C11-C4: 120.0

### O=C(N[C@@H]1CCCc2cc3nnccc3cc21)[C@@H](O)c1nnon1

bond: length (Å)
O1=C2: 1.220
C2-N3: 1.341
N3-C4: 1.465
C4-C5: 1.525
C5-C6: 1.521
C6-C7: 1.522
C7-C8: 1.510
C8:C9: 1.374
C9:C10: 1.411
C10:N11: 1.367
N11:N12: 1.298
N12:C13: 1.363
C13:C14: 1.368
C14:C15: 1.405
C15:C16: 1.412
C16:C17: 1.374
C2-C18: 1.544
C18-O19: 1.385
C18-C20: 1.499
C20:N21: 1.382
N21:N22: 1.257
N22:O23: 1.379
O23:N24: 1.362
C17-C4: 1.514
N24:C20: 1.297
C17:C8: 1.427
C15:C10: 1.411

angle: value (degrees)
O1-C2-N3: 124.9
O1-C2-C18: 118.6
N3-C2-C18: 116.5
C2-N3-C4: 121.5
N3-C4-C5: 110.8
N3-C4-C17: 107.8
C5-C4-C17: 113.0
C4-C5-C6: 110.5
C5-C6-C7: 109.5
C6-C7-C8: 112.9
C7-C8-C9: 120.0
C7-C8-C17: 120.9
C9-C8-C17: 119.1
C8-C9-C10: 121.1